Bond strengths (calculated, isolated molecules, 298.15 K, ±0.5 kcal/mol)

C#CCOC(=O)NCO:

bond: radicals formed | bond dissociation enthalpy (kcal/mol)
C-O: C#C[CH2] + [O]C(=O)NCO | 75.8
C-H: C#C[CH]OC(=O)NCO + hydrogen atom, [H] | 87.3
C-O: C#CCOC(=O)N[CH2] + hydroxyl radical, [OH] | 93.4
C-H: C#CCOC(=O)N[CH]O + hydrogen atom, [H] | 94.6
C-N: C#CCOC([NH])=O + [CH2]O | 98.9
C-O: C#CC[O] + O=[C]NCO | 100.7
C-N: C#CCO[C]=O + [NH]CO | 103.4
O-H: C#CCOC(=O)NC[O] + hydrogen atom, [H] | 107.5
N-H: C#CCOC(=O)[N]CO + hydrogen atom, [H] | 109.6
C-C: [C]#C + [CH2]OC(=O)NCO | 121.1
C-H: [C]#CCOC(=O)NCO + hydrogen atom, [H] | 133.6

C#CCOC(=O)NCS:

C-S: C#CCOC(=O)N[CH2] + sulfanyl radical, [SH] | 69.4
C-O: C#C[CH2] + [O]C(=O)NCS | 75.7
C-H: C#C[CH]OC(=O)NCS + hydrogen atom, [H] | 87.2
S-H: C#CCOC(=O)NC[S] + hydrogen atom, [H] | 88.3
C-N: C#CCOC([NH])=O + [CH2]S | 91.2
C-H: C#CCOC(=O)N[CH]S + hydrogen atom, [H] | 92.5
C-O: C#CC[O] + O=[C]NCS | 100.4
C-N: C#CCO[C]=O + [NH]CS | 102.1
N-H: C#CCOC(=O)[N]CS + hydrogen atom, [H] | 108.4
C-C: [C]#C + [CH2]OC(=O)NCS | 121.0
C-H: [C]#CCOC(=O)NCS + hydrogen atom, [H] | 133.6

C#CCOC(=O)NCS(C)(=O)=O:

C-S: C#CCOC(=O)N[CH2] + C[S](=O)=O | 66.5
C-S: C#CCOC(=O)NC[S](=O)=O + methyl radical, [CH3] | 72.6
C-O: C#C[CH2] + CS(=O)(=O)CNC([O])=O | 76.8
C-H: C#C[CH]OC(=O)NCS(C)(=O)=O + hydrogen atom, [H] | 88.1
C-H: C#CCOC(=O)N[CH]S(C)(=O)=O + hydrogen atom, [H] | 95.3
C-N: C#CCOC([NH])=O + [CH2]S(C)(=O)=O | 100.1
C-O: C#CC[O] + CS(=O)(=O)CN[C]=O | 101.2
C-N: C#CCO[C]=O + CS(=O)(=O)C[NH] | 103.6
C-H: C#CCOC(=O)NCS([CH2])(=O)=O + hydrogen atom, [H] | 104.5
N-H: C#CCOC(=O)[N]CS(C)(=O)=O + hydrogen atom, [H] | 111.9
C-C: [C]#C + [CH2]OC(=O)NCS(C)(=O)=O | 121.7
C-H: [C]#CCOC(=O)NCS(C)(=O)=O + hydrogen atom, [H] | 133.8

C#CCOC(=O)NCSC:

C-S: C#CCOC(=O)N[CH2] + C[S] | 67.9
C-O: C#C[CH2] + CSCNC([O])=O | 75.0
C-S: C#CCOC(=O)NC[S] + methyl radical, [CH3] | 75.1
C-H: C#C[CH]OC(=O)NCSC + hydrogen atom, [H] | 87.1
C-N: C#CCOC([NH])=O + [CH2]SC | 90.0
C-H: C#CCOC(=O)N[CH]SC + hydrogen atom, [H] | 92.3
C-H: C#CCOC(=O)NCS[CH2] + hydrogen atom, [H] | 94.5
C-O: C#CC[O] + CSCN[C]=O | 99.4
C-N: C#CCO[C]=O + CSC[NH] | 102.4
N-H: C#CCOC(=O)[N]CSC + hydrogen atom, [H] | 108.5
C-C: [C]#C + [CH2]OC(=O)NCSC | 120.9
C-H: [C]#CCOC(=O)NCSC + hydrogen atom, [H] | 133.6